**Bond dissociation enthalpy by substituent (calculated, isolated molecules, 298.15 K, from a machine-learned potential, ±2 kJ/mol)**

substituent: molecule; product; bond dissociation enthalpy (kJ/mol)
- phenyl: CC(C)CCCCCc1ccccc1; CC(C)CC[CH]CCc1ccccc1 + [H]; 410.3
- hydroxymethyl: CC(C)CCCCCCO; CC(C)CC[CH]CCCO + [H]; 410.9
- methyl: CCCCCCC(C)C; CCC[CH]CCC(C)C + [H]; 411.1
- isopropyl: CC(C)CCCCCC(C)C; CC(C)CC[CH]CCC(C)C + [H]; 411.2
- acetamido: CC(=O)NCCCCCC(C)C; CC(=O)NCC[CH]CCC(C)C + [H]; 411.9
- benzyl: CC(C)CCCCCCc1ccccc1; CC(C)CC[CH]CCCc1ccccc1 + [H]; 412.5
- mercapto: CC(C)CCCCCS; CC(C)CC[CH]CCS + [H]; 412.7
- methylthio: CSCCCCCC(C)C; CSCC[CH]CCC(C)C + [H]; 412.7
- formyl: CC(C)CCCCCC=O; CC(C)CC[CH]CCC=O + [H]; 413.1
- methoxy: COCCCCCC(C)C; COCC[CH]CCC(C)C + [H]; 413.4
- aminomethyl: CC(C)CCCCCCN; CC(C)CC[CH]CCCN + [H]; 413.6
- acetyl: CC(=O)CCCCCC(C)C; CC(=O)CC[CH]CCC(C)C + [H]; 413.6
- cyclopropyl: CC(C)CCCCCC1CC1; CC(C)CC[CH]CCC1CC1 + [H]; 413.7
- vinyl: C=CCCCCCC(C)C; C=CCC[CH]CCC(C)C + [H]; 413.7
- H: CCCCCC(C)C; CC[CH]CCC(C)C + [H]; 413.8
- nitro: CC(C)CCCCC[N+](=O)[O-]; CC(C)CC[CH]CC[N+](=O)[O-] + [H]; 413.9
- ethyl: CCCCCCCC(C)C; CCCC[CH]CCC(C)C + [H]; 413.9
- amino: CC(C)CCCCCN; CC(C)CC[CH]CCN + [H]; 414.1
- tert-butyl: CC(C)CCCCCC(C)(C)C; CC(C)CC[CH]CCC(C)(C)C + [H]; 414.1
- hydroxy: CC(C)CCCCCO; CC(C)CC[CH]CCO + [H]; 414.2
- ethynyl: C#CCCCCCC(C)C; C#CCC[CH]CCC(C)C + [H]; 414.3
- chloro: CC(C)CCCCCCl; CC(C)CC[CH]CCCl + [H]; 414.8
- trifluoromethyl: CC(C)CCCCCC(F)(F)F; CC(C)CC[CH]CCC(F)(F)F + [H]; 414.9
- carboxy: CC(C)CCCCCC(=O)O; CC(C)CC[CH]CCC(=O)O + [H]; 415.1
- acetoxy: CC(=O)OCCCCCC(C)C; CC(=O)OCC[CH]CCC(C)C + [H]; 415.2
- methoxycarbonyl: COC(=O)CCCCCC(C)C; COC(=O)CC[CH]CCC(C)C + [H]; 415.2
- bromo: CC(C)CCCCCBr; CC(C)CC[CH]CCBr + [H]; 415.3
- methylsulfonyl: CC(C)CCCCCS(C)(=O)=O; CC(C)CC[CH]CCS(C)(=O)=O + [H]; 415.5
- cyano: CC(C)CCCCCC#N; CC(C)CC[CH]CCC#N + [H]; 415.7
- carbamoyl: CC(C)CCCCCC(N)=O; CC(C)CC[CH]CCC(N)=O + [H]; 415.7
- dimethylamino: CC(C)CCCCCN(C)C; CC(C)CC[CH]CCN(C)C + [H]; 416.2
- fluoro: CC(C)CCCCCF; CC(C)CC[CH]CCF + [H]; 416.6

- aminomethyl: COC(=O)c1cccc(OCCN)c1; COC(=O)c1c[c]cc(OCCN)c1 + [H]; 471.5
- dimethylamino: COC(=O)c1cccc(OCN(C)C)c1; COC(=O)c1c[c]cc(OCN(C)C)c1 + [H]; 471.9
- amino: COC(=O)c1cccc(OCN)c1; COC(=O)c1c[c]cc(OCN)c1 + [H]; 472.0
- tert-butyl: COC(=O)c1cccc(OCC(C)(C)C)c1; COC(=O)c1c[c]cc(OCC(C)(C)C)c1 + [H]; 472.1
- methyl: CCOc1cccc(C(=O)OC)c1; CCOc1c[c]cc(C(=O)OC)c1 + [H]; 472.2
- isopropyl: COC(=O)c1cccc(OCC(C)C)c1; COC(=O)c1c[c]cc(OCC(C)C)c1 + [H]; 472.2
- cyclopropyl: COC(=O)c1cccc(OCC2CC2)c1; COC(=O)c1c[c]cc(OCC2CC2)c1 + [H]; 472.2
- ethyl: CCCOc1cccc(C(=O)OC)c1; CCCOc1c[c]cc(C(=O)OC)c1 + [H]; 472.2
- acetamido: COC(=O)c1cccc(OCNC(C)=O)c1; COC(=O)c1c[c]cc(OCNC(C)=O)c1 + [H]; 472.2
- phenyl: COC(=O)c1cccc(OCc2ccccc2)c1; COC(=O)c1c[c]cc(OCc2ccccc2)c1 + [H]; 472.2
- methoxy: COCOc1cccc(C(=O)OC)c1; COCOc1c[c]cc(C(=O)OC)c1 + [H]; 472.2
- hydroxy: COC(=O)c1cccc(OCO)c1; COC(=O)c1c[c]cc(OCO)c1 + [H]; 472.3
- H: COC(=O)c1cccc(OC)c1; COC(=O)c1c[c]cc(OC)c1 + [H]; 472.4
- methylthio: COC(=O)c1cccc(OCSC)c1; COC(=O)c1c[c]cc(OCSC)c1 + [H]; 472.5
- vinyl: C=CCOc1cccc(C(=O)OC)c1; C=CCOc1c[c]cc(C(=O)OC)c1 + [H]; 472.5
- ethynyl: C#CCOc1cccc(C(=O)OC)c1; C#CCOc1c[c]cc(C(=O)OC)c1 + [H]; 472.6
- hydroxymethyl: COC(=O)c1cccc(OCCO)c1; COC(=O)c1c[c]cc(OCCO)c1 + [H]; 472.7
- methoxycarbonyl: COC(=O)COc1cccc(C(=O)OC)c1; COC(=O)COc1c[c]cc(C(=O)OC)c1 + [H]; 472.7
- mercapto: COC(=O)c1cccc(OCS)c1; COC(=O)c1c[c]cc(OCS)c1 + [H]; 472.9
- carbamoyl: COC(=O)c1cccc(OCC(N)=O)c1; COC(=O)c1c[c]cc(OCC(N)=O)c1 + [H]; 473.0
- carboxy: COC(=O)c1cccc(OCC(=O)O)c1; COC(=O)c1c[c]cc(OCC(=O)O)c1 + [H]; 473.0
- acetoxy: COC(=O)c1cccc(OCOC(C)=O)c1; COC(=O)c1c[c]cc(OCOC(C)=O)c1 + [H]; 473.0
- acetyl: COC(=O)c1cccc(OCC(C)=O)c1; COC(=O)c1c[c]cc(OCC(C)=O)c1 + [H]; 473.2
- methylsulfonyl: COC(=O)c1cccc(OCS(C)(=O)=O)c1; COC(=O)c1c[c]cc(OCS(C)(=O)=O)c1 + [H]; 473.2
- fluoro: COC(=O)c1cccc(OCF)c1; COC(=O)c1c[c]cc(OCF)c1 + [H]; 473.5
- chloro: COC(=O)c1cccc(OCCl)c1; COC(=O)c1c[c]cc(OCCl)c1 + [H]; 473.5
- cyano: COC(=O)c1cccc(OCC#N)c1; COC(=O)c1c[c]cc(OCC#N)c1 + [H]; 473.6
- trifluoromethyl: COC(=O)c1cccc(OCC(F)(F)F)c1; COC(=O)c1c[c]cc(OCC(F)(F)F)c1 + [H]; 473.7
- formyl: COC(=O)c1cccc(OCC=O)c1; COC(=O)c1c[c]cc(OCC=O)c1 + [H]; 473.7
- bromo: COC(=O)c1cccc(OCBr)c1; COC(=O)c1c[c]cc(OCBr)c1 + [H]; 473.7
- nitro: COC(=O)c1cccc(OC[N+](=O)[O-])c1; COC(=O)c1c[c]cc(OC[N+](=O)[O-])c1 + [H]; 474.2

- methoxy: COc1ccc(CN)s1; COc1c[c]c(CN)s1 + [H]; 480.0
- amino: NCc1ccc(N)s1; NCc1[c]cc(N)s1 + [H]; 480.2
- methylthio: CSc1ccc(CN)s1; CSc1c[c]c(CN)s1 + [H]; 480.9
- 2-oxopropyl: CC(=O)Cc1ccc(CN)s1; CC(=O)Cc1c[c]c(CN)s1 + [H]; 482.1
- H: NCc1cccs1; NCc1[c]ccs1 + [H]; 482.3
- hydroxymethyl: NCc1ccc(CO)s1; NCc1[c]cc(CO)s1 + [H]; 482.3
- acetyl: CC(=O)c1ccc(CN)s1; CC(=O)c1c[c]c(CN)s1 + [H]; 482.3
- carboxymethyl: NCc1ccc(CC(=O)O)s1; NCc1[c]cc(CC(=O)O)s1 + [H]; 482.6
- 2-thienyl: NCc1ccc(-c2cccs2)s1; NCc1[c]cc(-c2cccs2)s1 + [H]; 482.6
- carbamoyl: NCc1ccc(C(N)=O)s1; NCc1[c]cc(C(N)=O)s1 + [H]; 483.3
- methoxycarbonyl: COC(=O)c1ccc(CN)s1; COC(=O)c1c[c]c(CN)s1 + [H]; 483.9